# Reaction enthalpies from bond strengths (computed, isolated molecules, 298.15 K, bond dissociation enthalpies in kJ/mol, ±3 kJ/mol)

N#Cc1ccc(C2C=CCCC2CF)cc1 + ClCl → FCC1CCC=CC1Cl + N#Cc1ccc(Cl)cc1: ΔH -84.7 kJ/mol
  broken: C-C in N#Cc1ccc(C2C=CCCC2CF)cc1 370.1, Cl-Cl in ClCl 242.0
  formed: C-Cl in FCC1CCC=CC1Cl 292.8, C-Cl in N#Cc1ccc(Cl)cc1 404.0